## Calculated electron affinities of radicals (gas phase, 298.15 K, machine-learned potential, ±2 kJ/mol)

{"radical": "CS(=O)[CH]OC(=O)Cc1ccc(Cl)cc1", "anion": "CS(=O)[CH-]OC(=O)Cc1ccc(Cl)cc1", "electron_affinity_kj_per_mol": 215.2}
{"radical": "CS(=O)COC(=O)[CH]c1ccc(Cl)cc1", "anion": "CS(=O)COC(=O)[CH-]c1ccc(Cl)cc1", "electron_affinity_kj_per_mol": 259.1}
{"radical": "CS[CH]C(=O)OCCO", "anion": "CS[CH-]C(=O)OCCO", "electron_affinity_kj_per_mol": 206.2}
{"radical": "CSCC(=O)OCC[O]", "anion": "CSCC(=O)OCC[O-]", "electron_affinity_kj_per_mol": 236.5}
{"radical": "CS[CH]C(=O)OCCc1ccccc1", "anion": "CS[CH-]C(=O)OCCc1ccccc1", "electron_affinity_kj_per_mol": 181.3}